## Electron affinities of radicals (computed, isolated molecules, 298.15 K, ±0.02 eV)

| radical | anion | electron affinity (eV) |
| --- | --- | --- |
| [CH2]C(=O)NC=C=CCc1cccs1 | [CH2-]C(=O)NC=C=CCc1cccs1 | 1.932 |
| CC(=O)[N]C=C=CCc1cccs1 | CC(=O)[N-]C=C=CCc1cccs1 | 2.624 |